Calculated conformers of COCSC(/C=N/O)=C(/Br)c1[nH]nc(S(N)(=O)=O)c1Cl (isolated molecules, atoms numbered as in the SMILES, hydrogens last, from a machine-learned potential, ±0.1 kcal/mol):

conformer: shape, relative energy (kcal/mol)
1: C1-O2-C3-S4 178°; O2-C3-S4-C5 -69°; C3-S4-C5-C6 -73°; S4-C5-C6-N7 3°; C6-N7-O8-H27 178°; hydrogen bond N12-H···O2 1.89 Å, 0.00
2: C1-O2-C3-S4 -77°; O2-C3-S4-C5 -85°; C3-S4-C5-C6 -77°; S4-C5-C6-N7 6°; C6-N7-O8-H27 178°; hydrogen bond N12-H···O2 1.93 Å, 0.44
3: C1-O2-C3-S4 179°; O2-C3-S4-C5 -69°; C3-S4-C5-C6 -73°; S4-C5-C6-N7 2°; C6-N7-O8-H27 178°; hydrogen bond N12-H···O2 1.89 Å, 1.30
4: C1-O2-C3-S4 77°; O2-C3-S4-C5 86°; C3-S4-C5-C6 77°; S4-C5-C6-N7 -6°; C6-N7-O8-H27 -178°; hydrogen bond N12-H···O2 1.94 Å, 1.45